**Calculated reaction enthalpies from bond strengths (isolated molecules, 298.15 K, bond dissociation enthalpies in kcal/mol, ±0.4 kcal/mol)**

NCC1CC1=O + S (hydrogen sulfide) → NS + CC1CC1=O: ΔH 8.9 kcal/mol
  broken: N-C in NCC1CC1=O 83.0, S-H in S (hydrogen sulfide) 90.9
  formed: N-S in NS 66.6, C-H in CC1CC1=O 98.4

O=C(O)CC1CC1=O + O (water) → O=C(O)O + CC1CC1=O: ΔH -2.0 kcal/mol
  broken: C-C in O=C(O)CC1CC1=O 89.0, O-H in O (water) 118.6
  formed: C-O in O=C(O)O 111.2, C-H in CC1CC1=O 98.4

O=C1CC1Cl + S (hydrogen sulfide) → O=C1CC1(S)Cl + [H][H] (hydrogen): ΔH 12.1 kcal/mol
  broken: C-H in O=C1CC1Cl 95.4, S-H in S (hydrogen sulfide) 90.9
  formed: C-S in O=C1CC1(S)Cl 70.1, H-H in [H][H] (hydrogen) 104.1